Tautomers (computed, isolated molecules, 298.15 K, ±0.7 kcal/mol):

tautomer A,tautomer B,ΔH (A to B) (kcal/mol),ΔG (A to B) (kcal/mol)
S=c1cc(C2CC2)[nH]cn1,Sc1cc(C2CC2)ncn1,-13.2,-13.1
S=c1cc(C2CC2)nc[nH]1,Sc1cc(C2CC2)ncn1,-2.6,-2.8
S=C1CC(C2CC2)=NC=N1,Sc1cc(C2CC2)ncn1,-25.8,-25.7
C[Si](C)(C)c1ns[nH]c1=NC1CCC2NCCCCC2S1,C[Si](C)(C)c1nsnc1NC1CCC2NCCCCC2S1,-21.4,-21.2
OC(=NCF)c1cccc(C2CC2)c1,O=C(NCF)c1cccc(C2CC2)c1,-11.7,-12.0
C=C(O)Oc1cccc(C(=O)CN(C)C)c1,CC(=O)Oc1cccc(C(=O)CN(C)C)c1,-25.2,-25.6
CC(=O)Oc1cccc(C(O)=CN(C)C)c1,CC(=O)Oc1cccc(C(=O)CN(C)C)c1,-5.3,-5.2
C=C(O)Oc1cccc(C(O)=CN(C)C)c1,CC(=O)Oc1cccc(C(=O)CN(C)C)c1,-29.5,-29.8